Reaction thermochemistry, computed (gas phase, 298.15 K, ±0.6 kcal/mol)

reaction: type, ΔH (kcal/mol), ΔG (kcal/mol), log10 K
- O=[N+]([O-])C1CCCC(S)C1 + 3 [H][H] = NC1CCCC(S)C1 + 2 O: reduction of the nitro group with hydrogen, -103.3, -99.9, 73.2
- O=[N+]([O-])C1CCCC(S)C1 + ClCl = O=[N+]([O-])C1CC(S)CCC1Cl + Cl: chlorination of a saturated carbon, -29.4, -28.8, 21.1